## Conformers of CC(=O)N[C@@H](O[C@@H]1CCNC1)C1CCCCC1, calculated (gas phase, atoms numbered as in the SMILES, hydrogens last, from a machine-learned potential, ±0.1 kcal/mol)

conformer	shape	relative energy (kcal/mol)
1	C1-C2-N4-C5 -177°; C2-N4-C5-O6 106°; N4-C5-O6-C7 -74°; C5-O6-C7-C8 -79°; N4-C5-C12-C13 172°; C5 on C12 equatorial	0.00
2	C1-C2-N4-C5 -177°; C2-N4-C5-O6 99°; N4-C5-O6-C7 -69°; C5-O6-C7-C8 -155°; N4-C5-C12-C13 172°; C5 on C12 equatorial	0.33
3	C1-C2-N4-C5 -176°; C2-N4-C5-O6 105°; N4-C5-O6-C7 -70°; C5-O6-C7-C8 -155°; N4-C5-C12-C13 60°; C5 on C12 equatorial	0.47
4	C1-C2-N4-C5 8°; C2-N4-C5-O6 109°; N4-C5-O6-C7 -66°; C5-O6-C7-C8 -78°; N4-C5-C12-C13 -58°; C5 on C12 equatorial	2.01
5	C1-C2-N4-C5 11°; C2-N4-C5-O6 109°; N4-C5-O6-C7 -65°; C5-O6-C7-C8 -157°; N4-C5-C12-C13 -58°; C5 on C12 equatorial	3.22